Calculated positions (Å), molecules relaxed and distorted. Atoms in the order of the SMILES, hydrogens last

# C=C(C)[SiH2]CS(C)(=O)=O

Relaxed:
atom x y z
C1 0.461 -2.570 -1.862
C2 0.855 -1.502 -1.155
C3 1.929 -1.608 -0.107
Si4 0.052 0.132 -1.526
C5 -1.118 0.675 -0.124
S6 -0.308 1.712 1.044
C7 -1.491 1.935 2.339
O8 -0.082 2.990 0.436
O9 0.798 0.976 1.590
H10 0.900 -3.548 -1.694
H11 -0.299 -2.502 -2.628
H12 2.289 -2.633 -0.022
H13 1.568 -1.273 0.865
H14 2.773 -0.963 -0.354
H15 -0.806 -0.028 -2.717
H16 1.041 1.201 -1.745
H17 -1.959 1.237 -0.532
H18 -1.487 -0.205 0.403
H19 -2.381 2.406 1.933
H20 -1.717 0.975 2.791
H21 -1.016 2.592 3.064

486.8 kJ/mol higher:
atom x y z
C1 0.466 -2.557 -1.864
C2 0.798 -1.381 -1.094
C3 1.949 -1.540 -0.142
Si4 -0.085 0.329 -1.408
C5 -1.120 0.709 -0.252
S6 -0.449 1.815 0.993
C7 -1.544 1.753 2.423
O8 -0.252 2.936 0.372
O9 0.663 1.180 1.518
H10 0.943 -3.540 -1.629
H11 -0.294 -2.571 -2.744
H12 2.312 -2.671 -0.072
H13 1.829 -1.434 0.880
H14 2.848 -0.921 -0.388
H15 -0.827 -0.004 -2.763
H16 1.011 1.080 -1.668
H17 -1.897 1.302 -0.439
H18 -1.464 -0.175 0.377
H19 -2.360 2.170 1.844
H20 -1.672 0.919 2.879
H21 -1.068 2.671 3.087

# C=C[C@@H](OC/C=C\C(=O)OC)c1ccc(F)cc1

Relaxed:
atom x y z
C1 -3.582 -2.667 -0.527
C2 -2.376 -2.445 -1.044
C3 -1.627 -1.151 -0.951
O4 -2.434 -0.209 -0.260
C5 -1.859 1.090 -0.215
C6 -1.049 1.278 1.035
C7 0.137 1.880 1.176
C8 0.932 2.437 0.065
O9 0.592 2.550 -1.089
O10 2.144 2.815 0.509
C11 2.999 3.355 -0.503
C12 -0.279 -1.332 -0.284
C13 0.880 -0.863 -0.893
C14 2.109 -0.940 -0.242
C15 2.146 -1.496 1.021
F16 3.325 -1.571 1.662
C17 1.014 -1.986 1.652
C18 -0.200 -1.901 0.987
H19 -4.112 -1.891 0.004
H20 -4.055 -3.632 -0.634
H21 -1.852 -3.232 -1.575
H22 -1.446 -0.779 -1.968
H23 -2.697 1.788 -0.192
H24 -1.272 1.297 -1.108
H25 -1.515 0.870 1.925
H26 0.596 1.942 2.152
H27 3.923 3.612 0.002
H28 2.545 4.236 -0.950
H29 3.177 2.616 -1.280
H30 0.825 -0.406 -1.872
H31 3.019 -0.574 -0.696
H32 1.097 -2.421 2.637
H33 -1.102 -2.268 1.459

52.1 kJ/mol higher:
atom x y z
C1 -3.557 -2.637 -0.514
C2 -2.394 -2.432 -1.081
C3 -1.625 -1.154 -0.971
O4 -2.429 -0.220 -0.249
C5 -1.906 1.094 -0.236
C6 -1.044 1.290 1.000
C7 0.139 1.850 1.201
C8 0.951 2.436 0.049
O9 0.602 2.544 -1.107
O10 2.123 2.783 0.505
C11 2.999 3.325 -0.520
C12 -0.270 -1.362 -0.269
C13 0.876 -0.876 -0.873
C14 2.138 -0.889 -0.243
C15 2.151 -1.448 1.046
F16 3.360 -1.573 1.673
C17 1.024 -1.979 1.677
C18 -0.167 -1.893 0.972
H19 -4.082 -1.880 -0.011
H20 -4.028 -3.641 -0.654
H21 -1.864 -3.218 -1.568
H22 -1.476 -0.769 -2.000
H23 -2.692 1.785 -0.185
H24 -1.281 1.279 -1.112
H25 -1.474 0.879 1.937
H26 0.617 1.957 2.161
H27 3.930 3.598 -0.036
H28 2.543 4.235 -0.949
H29 3.197 2.622 -1.289
H30 0.859 -0.415 -1.872
H31 3.019 -0.578 -0.693
H32 1.134 -2.410 2.641
H33 -1.102 -2.243 1.473

# N#Cc1ccc(/C=C(\O)CC(N)=O)cc1

Relaxed:
atom x y z
N1 2.854 5.422 -1.935
C2 2.276 4.502 -1.535
C3 1.559 3.363 -1.040
C4 2.229 2.164 -0.792
C5 1.540 1.061 -0.314
C6 0.159 1.130 -0.073
C7 -0.642 0.020 0.431
C8 -0.255 -1.238 0.710
O9 1.016 -1.665 0.567
C10 -1.219 -2.245 1.281
C11 -1.115 -3.584 0.582
N12 -2.273 -4.180 0.238
O13 -0.026 -4.104 0.371
C14 -0.496 2.345 -0.327
C15 0.186 3.450 -0.804
H16 3.292 2.102 -0.976
H17 2.070 0.142 -0.126
H18 -1.685 0.242 0.614
H19 0.995 -2.641 0.548
H20 -0.952 -2.432 2.326
H21 -2.231 -1.850 1.256
H22 -2.234 -5.070 -0.228
H23 -3.156 -3.729 0.365
H24 -1.559 2.417 -0.145
H25 -0.334 4.378 -0.996

51.9 kJ/mol higher:
atom x y z
N1 2.854 5.422 -1.935
C2 2.276 4.502 -1.535
C3 1.559 3.363 -1.040
C4 2.229 2.164 -0.792
C5 1.540 1.061 -0.314
C6 0.159 1.130 -0.073
C7 -0.642 0.020 0.431
C8 -0.285 -1.137 0.688
O9 1.016 -1.665 0.567
C10 -1.219 -2.245 1.281
C11 -1.115 -3.584 0.582
N12 -2.273 -4.180 0.238
O13 -0.026 -4.104 0.371
C14 -0.496 2.345 -0.327
C15 0.186 3.450 -0.804
H16 3.292 2.102 -0.976
H17 2.070 0.142 -0.126
H18 -1.685 0.242 0.614
H19 0.995 -2.641 0.548
H20 -0.952 -2.432 2.326
H21 -2.231 -1.850 1.256
H22 -2.234 -5.070 -0.228
H23 -3.156 -3.729 0.365
H24 -1.559 2.417 -0.145
H25 -0.334 4.378 -0.996

# C=C/C=C/C=C/C=C\CC(=O)O

941.1 kJ/mol higher:
atom x y z
C1 2.168 -5.190 0.937
C2 2.181 -3.942 1.002
C3 1.000 -3.206 0.254
C4 0.962 -1.865 0.454
C5 -0.273 -1.311 0.038
C6 -0.222 0.041 -0.231
C7 -1.547 0.824 -0.569
C8 -1.814 2.169 -0.619
C9 -0.869 3.280 -0.626
C10 -1.200 4.437 -0.259
O11 -2.446 4.765 -0.055
O12 -0.449 5.299 -0.052
H13 1.308 -5.782 0.847
H14 3.381 -5.635 1.112
H15 2.975 -3.225 1.026
H16 0.099 -3.931 0.368
H17 1.983 -1.217 0.529
H18 -1.129 -1.673 -0.083
H19 0.431 0.661 -0.107
H20 -2.558 0.132 -0.670
H21 -2.832 2.388 -1.031
H22 0.189 2.786 -0.039
H23 -0.258 3.406 -1.759
H24 -0.707 6.373 0.354

Relaxed:
atom x y z
C1 2.322 -5.189 0.949
C2 2.230 -3.861 0.783
C3 0.998 -3.180 0.449
C4 0.904 -1.847 0.270
C5 -0.324 -1.171 -0.063
C6 -0.425 0.162 -0.248
C7 -1.671 0.815 -0.585
C8 -1.850 2.131 -0.785
C9 -0.778 3.170 -0.698
C10 -1.300 4.500 -0.221
O11 -2.454 4.807 -0.088
O12 -0.287 5.355 0.031
H13 1.455 -5.825 0.833
H14 3.259 -5.662 1.197
H15 3.113 -3.244 0.903
H16 0.109 -3.792 0.338
H17 1.795 -1.235 0.381
H18 -1.213 -1.786 -0.169
H19 0.469 0.766 -0.148
H20 -2.534 0.167 -0.684
H21 -2.837 2.497 -1.032
H22 0.043 2.879 -0.044
H23 -0.327 3.355 -1.679
H24 -0.696 6.184 0.309

# CC[C@@H]1CC[C@@H](F)C1

Relaxed:
atom x y z
C1 -2.621 0.360 -0.544
C2 -1.438 0.912 0.238
C3 -0.102 0.368 -0.243
C4 0.059 -1.154 -0.069
C5 1.566 -1.401 0.172
C6 2.219 -0.024 0.151
F7 2.637 0.257 -1.156
C8 1.104 0.934 0.506
H9 -2.673 -0.726 -0.466
H10 -3.563 0.765 -0.179
H11 -2.536 0.612 -1.602
H12 -1.551 0.673 1.299
H13 -1.428 2.002 0.163
H14 0.016 0.613 -1.302
H15 -0.520 -1.483 0.796
H16 -0.313 -1.705 -0.931
H17 2.026 -2.035 -0.583
H18 1.738 -1.868 1.141
H19 3.105 0.054 0.779
H20 1.345 1.964 0.246
H21 0.927 0.882 1.585

509.7 kJ/mol higher:
atom x y z
C1 -2.673 0.344 -0.519
C2 -1.293 0.838 0.175
C3 -0.047 0.357 -0.263
C4 0.093 -1.076 -0.278
C5 1.612 -1.345 0.298
C6 2.161 -0.132 0.074
F7 2.507 0.301 -1.147
C8 1.023 0.947 0.486
H9 -2.601 -0.577 -0.360
H10 -3.436 0.851 -0.281
H11 -2.610 0.610 -1.524
H12 -1.404 0.663 1.370
H13 -1.501 2.040 0.047
H14 -0.092 0.604 -1.280
H15 -0.597 -1.455 0.748
H16 -0.417 -1.665 -0.972
H17 2.059 -2.048 -0.607
H18 1.725 -1.884 1.174
H19 3.124 0.062 0.772
H20 1.315 1.985 0.339
H21 0.833 0.910 1.646

# c1cc(C2CC2)no1

197.6 kJ/mol higher:
atom x y z
C1 -2.194 0.291 1.477
C2 -0.921 0.594 1.113
C3 -0.680 -0.482 0.127
C4 0.474 -0.523 -0.877
C5 1.254 0.692 -1.261
C6 1.908 -0.195 -0.277
N7 -1.528 -1.349 -0.149
O8 -2.688 -0.953 0.810
H9 -2.787 0.656 2.458
H10 -0.309 1.391 1.373
H11 0.437 -1.313 -1.651
H12 1.628 0.749 -2.307
H13 0.732 1.569 -0.912
H14 1.950 -0.003 0.654
H15 2.598 -0.913 -0.618

Relaxed:
atom x y z
C1 -2.124 0.148 1.544
C2 -0.906 0.498 1.075
C3 -0.670 -0.446 0.031
C4 0.497 -0.562 -0.853
C5 1.208 0.695 -1.287
C6 1.863 -0.230 -0.311
N7 -1.672 -1.280 -0.094
O8 -2.608 -0.904 0.872
H9 -2.754 0.539 2.322
H10 -0.274 1.299 1.412
H11 0.428 -1.366 -1.570
H12 1.587 0.727 -2.297
H13 0.817 1.630 -0.916
H14 1.920 0.081 0.722
H15 2.690 -0.832 -0.652